## Enthalpies of isomers, calculated (isolated molecules, 298.15 K)

### C6H8F3NS (±0.9 kJ/mol)

| isomer | enthalpy above the lowest of these (kJ/mol) |
| --- | --- |
| C=C[C@H](S/C=C/N)C(F)(F)F | 9.3 |
| C=C[C@H](S/C=C\N)C(F)(F)F | 0.0 |

### C13H21N3O5S (±4 kJ/mol)

| isomer | enthalpy above the lowest of these (kJ/mol) |
| --- | --- |
| CCO[C@H]1NC[C@H](C(=O)[C@H]2SCCC[C@H]2C(=O)C[N+](=O)[O-])N1 | 133.6 |
| COC(=O)[C@H]1CC[C@H](COc2cnns2)C[C@](NO)(OC)C1 | 129.0 |
| O=S(=O)(c1nnc[nH]1)[C@@H]1CC[C@H](O[C@H]2CCOCOC2)CC1 | 0.0 |

### C7H16N2 (±0.8 kJ/mol)

| isomer | enthalpy above the lowest of these (kJ/mol) |
| --- | --- |
| CC(C)(C)/C=N\CCN | 30.1 |
| CC(C)(C)/C=N/CCN | 0.0 |